Computed enthalpies of isomers (gas phase, 298.15 K)

C15H18ClN3O3 (±4 kJ/mol)

isomer	ΔH relative to the lowest isomer listed (kJ/mol)
CC(=O)[C@@H]1[C@H](Cl)CO[C@@]2(NC(=O)Nc3ccncc3)CC[C@@H]12	0
CN[C@@H](c1cc(Cl)c2cc(OC)cnc2c1)[C@H](OC)C(N)=O	35

C6H11N3O3 (±0.9 kJ/mol)

isomer	ΔH relative to the lowest isomer listed (kJ/mol)
CC(=O)NC/C(=N/O)NC(C)=O	0
CC(=O)NC/C(=N\O)NC(C)=O	16

C15H22N2S (±1.2 kJ/mol)

isomer	ΔH relative to the lowest isomer listed (kJ/mol)
CC(C)(C)[C@@]12C[C@@H]1SC[C@@H]2CCc1cccnn1	0
CC(C)(C)[C@@]12C[C@@H]1SC[C@H]2CCc1cccnn1	18

C14H13ClN2O (±3 kJ/mol)

isomer	ΔH relative to the lowest isomer listed (kJ/mol)
Cc1ccc(NC(=O)Nc2ccc(Cl)cc2)cc1	0
O=C(Cc1ccncc1)NCc1ccc(Cl)cc1	48
O=C(Cc1ccc(Cl)cc1)NCc1ccncc1	48
C=CN1c2c(ccc3nc(O)ccc23)CC[C@@H]1Cl	62
N=C(Cc1ccc(Cl)cc1)OCc1ccncc1	118
Nc1ccc(C/C(=N\O)c2ccc(Cl)cc2)cc1	198